## Conformers (calculated, gas phase, atoms numbered as in the SMILES, hydrogens last, machine-learned potential, ±0.1 kcal/mol)

### c1snc2c1CN[C@@H]1CCCCCC[C@@H]21

conformer	shape	relative energy (kcal/mol)
1	differs in other angles	0.00
2	differs in other angles	1.99
3	differs in other angles	2.13
4	differs in other angles	4.31
5	differs in other angles	6.72

### c1snc2c1CN[C@@H]1CCCCCC[C@H]21

conformer	shape	relative energy (kcal/mol)
1	differs in other angles	0.00
2	differs in other angles	0.97
3	differs in other angles	1.02
4	differs in other angles	1.30
5	differs in other angles	3.12

### CP(C)/C=C/C=N\c1ccco1

conformer	shape	relative energy (kcal/mol)
1	C1-P2-C4-C5 22°; C4-C5-C6-N7 179°; C6-N7-C8-C9 -178°	0.00
2	C1-P2-C4-C5 -131°; C4-C5-C6-N7 180°; C6-N7-C8-C9 179°	0.89
3	C1-P2-C4-C5 -125°; C4-C5-C6-N7 -178°; C6-N7-C8-C9 180°	0.91
4	C1-P2-C4-C5 138°; C4-C5-C6-N7 -38°; C6-N7-C8-C9 156°	6.04
5	C1-P2-C4-C5 137°; C4-C5-C6-N7 -33°; C6-N7-C8-C9 143°	6.07

### N#Cc1ccc([C@@H](CC=O)COC(F)(F)F)cc1

conformer	shape	relative energy (kcal/mol)
1	C5-C6-C7-C8 -50°; C6-C7-C8-C9 -164°; C7-C8-C9-O10 4°; C6-C7-C11-O12 -69°; C7-C11-O12-C13 176°	0.00
2	C5-C6-C7-C8 -54°; C6-C7-C8-C9 -164°; C7-C8-C9-O10 5°; C6-C7-C11-O12 -68°; C7-C11-O12-C13 -162°	0.10
3	C5-C6-C7-C8 -65°; C6-C7-C8-C9 -71°; C7-C8-C9-O10 -7°; C6-C7-C11-O12 174°; C7-C11-O12-C13 176°	0.14
4	C5-C6-C7-C8 118°; C6-C7-C8-C9 -71°; C7-C8-C9-O10 -11°; C6-C7-C11-O12 -72°; C7-C11-O12-C13 177°	0.39
5	C5-C6-C7-C8 122°; C6-C7-C8-C9 -164°; C7-C8-C9-O10 2°; C6-C7-C11-O12 61°; C7-C11-O12-C13 -174°	0.97